Calculated acidities (isolated molecules, 298.15 K, ±2 kJ/mol)

CC(=O)ON1CCC(C(C)C)CC1:

ion formed: atom, deprotonation enthalpy (kJ/mol)
[CH2-]C(=O)ON1CCC(C(C)C)CC1: C, 1550

OCC(Br)OC(F)(F)F:

[O-]CC(Br)OC(F)(F)F: O, 1496